**Vibrations of CS(=O)(=O)c1cnc(C=O)nc1, C6H6N2O3S (calculated, gas phase, harmonic)**

Frequencies (harmonic, cm-1): 38, 54, 104, 132, 182, 211, 230, 274, 319, 344, 403, 418, 451, 498, 541, 572, 643, 738, 771, 785, 866, 963, 976, 980, 1007, 1024, 1049, 1145, 1197, 1209, 1262, 1309, 1356, 1388, 1392, 1410, 1452, 1460, 1461, 1593, 1611, 1784, 2990, 3059, 3166, 3176, 3187, 3197
Zero-point energy: 3.371 eV
Entropy at 298.15 K (vibrations below 60 cm^-1 counted as 60): 437.7 J/(mol K)
Rotational constants (GHz): 2.494, 0.432, 0.402